**Torsional energies (computed, isolated molecules, the rest relaxed at each angle, atoms numbered as in the SMILES, hydrogens last, from a machine-learned potential, ±0.004 eV)**

O=c1cc(-c2ccco2)oc2ccccc12:

C3-C4-C5-C6 angle (degrees)  energy (eV)
-150                         0.048
-120                         0.184
-90                          0.259
-60                          0.173
-30                          0.098
0                            0.083
30                           0.098
60                           0.173
90                           0.259
120                          0.184
150                          0.048
180                          0.000

C[S@@](=O)/C=C/C1CC1:

C1-S2-C4-C5 angle (degrees)  energy (eV)
-150                         0.082
-120                         0.000
-90                          0.066
-60                          0.186
-30                          0.213
0                            0.169
30                           0.166
60                           0.164
90                           0.097
120                          0.054
150                          0.095
180                          0.169

SC1C=CC=CC=C1:

H9-S1-C2-C3 angle (degrees)  energy (eV)
-150                         0.072
-120                         0.101
-90                          0.039
-60                          0.000
-30                          0.059
0                            0.107
30                           0.059
60                           0.000
90                           0.039
120                          0.101
150                          0.072
180                          0.055